Computed acidities (gas phase, 298.15 K, ±0.5 kcal/mol):

**C#Cc1nnsn1**

ion formed: atom | deprotonation enthalpy (kcal/mol)
- [C-]#Cc1nnsn1: C | 357.7

**C#Cc1noc(Cl)n1**

- [C-]#Cc1noc(Cl)n1: C | 357.2

**C#Cc1oc(F)nc1O**

- C#Cc1oc(F)nc1[O-]: O | 330.8
- [C-]#Cc1oc(F)nc1O: C | 358.1

**C#Cc1oncc1O**

- C#Cc1oncc1[O-]: O | 336.9
- [C-]#Cc1oncc1O: C | 355.3

**C#Cn1cnc(C)c1**

- [C-]#Cn1cnc(C)c1: C | 363.8

**C#Cn1cnc(CN)n1**

- [C-]#Cn1cnc(CN)n1: C | 358.9
- C#Cn1cnc(C[NH-])n1: N | 390.6